Isomers (computed, isolated molecules, 298.15 K)

C5H9F (±1.2 kJ/mol):

isomer	enthalpy above the lowest of these (kJ/mol)
C=CCCCF	18.6
FCCC1CC1	44.2
C[C@@H](F)C1CC1	24.5
CC/C(C)=C/F	2.3
C=CC[C@@H](C)F	0.0

C11H13ClFNO (±3 kJ/mol):

isomer	enthalpy above the lowest of these (kJ/mol)
CC(=O)N[C@@H](Cl)CCc1ccc(F)cc1	0.0
CO/C(CCCl)=N/Cc1ccc(F)cc1	121.3
CN(CCF)C(=O)Cc1ccc(Cl)cc1	53.0
CO/C(CCF)=N/Cc1ccc(Cl)cc1	129.0

C8H7ClO2 (±2 kJ/mol):

isomer	enthalpy above the lowest of these (kJ/mol)
COC(=O)c1ccccc1Cl	0.0
O=Cc1cccc(OCCl)c1	60.0